Electron affinities of radicals (computed, isolated molecules, 298.15 K, machine-learned potential, ±2 kJ/mol):

{"radical": "Cc1cc2cccc([NH])c2[nH]1", "anion": "Cc1cc2cccc([NH-])c2[nH]1", "electron_affinity_kj_per_mol": 148}
{"radical": "CC1=Cc2cccc(N)c2[N]1", "anion": "Cc1cc2cccc(N)c2[n-]1", "electron_affinity_kj_per_mol": 218}
{"radical": "CC1=Cc2cccc(N(C)C)c2[N]1", "anion": "Cc1cc2cccc(N(C)C)c2[n-]1", "electron_affinity_kj_per_mol": 219}
{"radical": "[CH2]S(=O)(=O)c1cccc2cc(C)[nH]c12", "anion": "[CH2-]S(=O)(=O)c1cccc2cc(C)[nH]c12", "electron_affinity_kj_per_mol": 236}
{"radical": "CSc1cccc2cc([S])[nH]c12", "anion": "CSc1cccc2cc([S-])[nH]c12", "electron_affinity_kj_per_mol": 242}
{"radical": "CC1=Cc2cccc(-c3ccccc3)c2[N]1", "anion": "Cc1cc2cccc(-c3ccccc3)c2[n-]1", "electron_affinity_kj_per_mol": 247}
{"radical": "[CH2]C(=O)Oc1cc2cccc(SC)c2[nH]1", "anion": "[CH2-]C(=O)Oc1cc2cccc(SC)c2[nH]1", "electron_affinity_kj_per_mol": 264}
{"radical": "CSc1cccc2c1[N]C(S)=C2", "anion": "CSc1cccc2cc(S)[n-]c12", "electron_affinity_kj_per_mol": 269}
{"radical": "CC1=Cc2cccc(C(N)=O)c2[N]1", "anion": "Cc1cc2cccc(C(N)=O)c2[n-]1", "electron_affinity_kj_per_mol": 277}
{"radical": "CSc1cccc2c1[N]C(OC(C)=O)=C2", "anion": "CSc1cccc2cc(OC(C)=O)[n-]c12", "electron_affinity_kj_per_mol": 283}
{"radical": "CC1=Cc2cccc(S(C)(=O)=O)c2[N]1", "anion": "Cc1cc2cccc(S(C)(=O)=O)c2[n-]1", "electron_affinity_kj_per_mol": 295}
{"radical": "Cc1cc2cccc(C([NH])=O)c2[nH]1", "anion": "Cc1cc2cccc(C([NH-])=O)c2[nH]1", "electron_affinity_kj_per_mol": 315}
{"radical": "CSc1cccc2c1[N]C([N+](=O)[O-])=C2", "anion": "CSc1cccc2cc([N+](=O)[O-])[n-]c12", "electron_affinity_kj_per_mol": 320}